Effects of one substituent (calculated, isolated molecules, 298.15 K, ±0.5 kcal/mol)

Bond dissociation enthalpy

substituent	molecule	product	bond dissociation enthalpy (kcal/mol)
acetoxy	CC(=O)Oc1ccc(F)[nH]1	CC(=O)Oc1c[c]c(F)[nH]1 + [H]	121.4
acetyl	CC(=O)c1ccc(F)[nH]1	CC(=O)c1c[c]c(F)[nH]1 + [H]	121.2
mercapto	Fc1ccc(S)[nH]1	Fc1[c]cc(S)[nH]1 + [H]	121.1
ethynyl	C#Cc1ccc(F)[nH]1	C#Cc1c[c]c(F)[nH]1 + [H]	121.5
amino	Nc1ccc(F)[nH]1	Nc1c[c]c(F)[nH]1 + [H]	120.8
fluoro	Fc1ccc(F)[nH]1	Fc1[c]cc(F)[nH]1 + [H]	121.4
hydroxy	Oc1ccc(F)[nH]1	Oc1c[c]c(F)[nH]1 + [H]	121.2
methyl	Cc1ccc(F)[nH]1	Cc1c[c]c(F)[nH]1 + [H]	121.1

substituent	molecule	product	bond dissociation enthalpy (kcal/mol)
carboxymethyl	O=C(O)Cc1ccc(C(F)(F)F)cc1	O=C(O)Cc1[c]cc(C(F)(F)F)cc1 + [H]	113.3
ethyl	CCc1ccc(C(F)(F)F)cc1	CCc1[c]cc(C(F)(F)F)cc1 + [H]	113.1
sulfooxy	O=S(=O)(O)Oc1ccc(C(F)(F)F)cc1	O=S(=O)(O)Oc1[c]cc(C(F)(F)F)cc1 + [H]	115.6
phosphonooxy	O=P(O)(O)Oc1ccc(C(F)(F)F)cc1	O=P(O)(O)Oc1[c]cc(C(F)(F)F)cc1 + [H]	115.4
cyanomethyl	N#CCc1ccc(C(F)(F)F)cc1	N#CCc1[c]cc(C(F)(F)F)cc1 + [H]	113.7
phosphono	O=P(O)(O)c1ccc(C(F)(F)F)cc1	O=P(O)(O)c1[c]cc(C(F)(F)F)cc1 + [H]	113.9
dimethoxyphosphoryl	COP(=O)(OC)c1ccc(C(F)(F)F)cc1	COP(=O)(OC)c1[c]cc(C(F)(F)F)cc1 + [H]	113.8
dimethylphosphoryl	CP(C)(=O)c1ccc(C(F)(F)F)cc1	CP(C)(=O)c1[c]cc(C(F)(F)F)cc1 + [H]	112.0

Deprotonation enthalpy

substituent	molecule	product	deprotonation enthalpy (kcal/mol)
nitro	O=[N+]([O-])C1CC1	O=[N+]([O-])[C-]1CC1	369.8
carboxy	O=C(O)C1CC1	O=C(O)[C-]1CC1	382.7
methoxycarbonyl	COC(=O)C1CC1	COC(=O)[C-]1CC1	385.2
acetyl	CC(=O)C1CC1	CC(=O)[C-]1CC1	381.3
cyano	N#CC1CC1	N#C[C-]1CC1	377.7
methylsulfinyl	CS(=O)C1CC1	CS(=O)[C-]1CC1	378.8
carbamoyl	NC(=O)C1CC1	NC(=O)[C-]1CC1	387.3
methylsulfonyl	CS(=O)(=O)C1CC1	CS(=O)(=O)[C-]1CC1	373.5